One bond to hydrogen stretched or pressed, calculated positions (bohr) and forces (hartree/bohr, ±0.00018). Atoms in the order of the SMILES, hydrogens last

molecule	bond	relaxed length (bohr)	length (bohr)	force on H, away from its neighbour (hartree/bohr)	energy above the relaxed shape (hartree)
OCC/C=C/[C@H]1C[C@@H]1Oc1ccccc1	C8–H26	2.050	2.664	-0.0867	0.0365
CC(=O)CC(=O)CC(=O)Cl	C4–H14	2.061	1.814	0.1235	0.0134
C=CCN/C=C\CO	C1–H10	2.041	2.449	-0.0819	0.0204
C#CCCO/C=C\Br	C1–H9	2.005	2.205	-0.0612	0.0067
C[Si](C)(C)[C@H]1CCN=N1	C4–H16	2.058	2.470	-0.0773	0.0194
C[Si](C)(C)C/C(O)=C/c1ccc(F)cc1	C1–H18	2.061	1.815	0.1231	0.0133

**OCC/C=C/[C@H]1C[C@@H]1Oc1ccccc1**

Positions:
O1 5.314 -4.550 1.525
C2 4.752 -5.463 3.976
C3 1.914 -5.557 4.464
C4 0.784 -2.965 4.396
C5 -0.694 -2.116 2.533
C6 -1.729 0.467 2.303
C7 -0.829 2.635 3.928
C8 -0.117 2.548 1.214
O9 -1.252 4.360 -0.324
C10 -1.594 3.707 -2.803
C11 -2.693 5.555 -4.326
C12 -3.115 5.065 -6.862
C13 -2.447 2.741 -7.905
C14 -1.354 0.916 -6.375
C15 -0.920 1.378 -3.816
H16 4.349 -3.031 1.283
H17 5.673 -4.299 5.418
H18 5.556 -7.352 4.078
H19 1.593 -6.424 6.312
H20 1.032 -6.754 3.035
H21 1.272 -1.711 5.944
H22 -1.193 -3.413 1.019
H23 -3.685 0.587 1.715
H24 -2.226 4.026 4.448
H25 0.636 2.297 5.306
H26 2.399 1.954 0.569
H27 -3.195 7.347 -3.488
H28 -3.969 6.506 -8.033
H29 -2.778 2.366 -9.884
H30 -0.826 -0.894 -7.160
H31 -0.077 -0.066 -2.650

Forces:
O1 0.0000 0.0000 -0.0002
C2 0.0000 -0.0001 0.0000
C3 -0.0001 -0.0002 0.0002
C4 -0.0003 -0.0002 0.0000
C5 -0.0006 -0.0009 0.0004
C6 0.0042 -0.0026 -0.0026
C7 0.0041 0.0015 -0.0008
C8 0.0677 -0.0117 -0.0209
O9 0.0076 -0.0063 0.0049
C10 -0.0005 -0.0004 -0.0020
C11 0.0001 0.0000 0.0005
C12 -0.0004 0.0006 -0.0003
C13 0.0000 0.0001 -0.0001
C14 0.0001 0.0000 0.0004
C15 -0.0001 -0.0006 -0.0005
H16 0.0000 0.0003 0.0000
H17 0.0000 0.0000 0.0000
H18 0.0000 -0.0001 0.0001
H19 0.0000 0.0002 -0.0003
H20 0.0001 0.0002 0.0002
H21 0.0001 0.0003 0.0001
H22 0.0000 0.0005 0.0002
H23 0.0001 -0.0001 -0.0008
H24 0.0002 0.0006 0.0001
H25 -0.0006 -0.0004 -0.0001
H26 -0.0819 0.0191 0.0210
H27 0.0000 0.0001 0.0000
H28 0.0002 -0.0003 0.0001
H29 0.0000 0.0000 0.0000
H30 0.0000 0.0001 0.0002
H31 0.0001 0.0002 0.0002

**CC(=O)CC(=O)CC(=O)Cl**

Positions:
C1 -2.379 -3.330 2.300
C2 -0.297 -1.446 1.901
O3 1.917 -2.032 1.908
C4 -1.113 1.271 1.504
C5 0.837 2.945 0.253
O6 1.159 5.096 0.951
C7 2.446 1.934 -1.903
C8 1.130 0.234 -3.751
O9 -0.936 -0.630 -3.599
Cl10 3.074 -0.467 -6.395
H11 -3.395 -3.560 0.522
H12 -1.596 -5.130 2.892
H13 -3.724 -2.635 3.697
H14 -2.627 1.301 0.505
H15 -1.563 2.106 3.334
H16 3.978 0.819 -1.080
H17 3.290 3.520 -2.902

Forces:
C1 0.0003 0.0001 0.0003
C2 0.0022 0.0008 0.0012
O3 -0.0002 -0.0008 0.0001
C4 0.0979 -0.0023 0.0645
C5 0.0022 0.0004 0.0012
O6 -0.0002 -0.0002 -0.0003
C7 0.0000 0.0000 -0.0002
C8 0.0003 0.0002 0.0000
O9 -0.0004 0.0001 0.0006
Cl10 0.0000 -0.0001 -0.0001
H11 -0.0003 0.0000 -0.0003
H12 -0.0001 0.0002 -0.0001
H13 -0.0001 -0.0001 0.0000
H14 -0.1031 0.0017 -0.0680
H15 0.0016 -0.0002 0.0011
H16 -0.0001 0.0002 0.0000
H17 -0.0001 -0.0001 0.0001

**C=CCN/C=C\CO**

Positions:
C1 5.333 -2.463 -2.792
C2 3.091 -1.441 -3.299
C3 2.081 0.845 -1.978
N4 -0.304 0.261 -0.750
C5 -1.825 2.229 0.025
C6 -3.651 2.053 1.785
C7 -4.191 -0.363 3.155
O8 -1.982 -1.461 4.280
H9 6.560 -1.659 -1.367
H10 6.136 -4.445 -3.986
H11 1.867 -2.279 -4.710
H12 3.503 1.556 -0.649
H13 1.717 2.340 -3.353
H14 -0.194 -1.157 0.523
H15 -1.509 3.996 -0.958
H16 -4.794 3.698 2.173
H17 -4.875 -1.811 1.857
H18 -5.644 -0.070 4.587
H19 -1.189 -0.157 5.261

Forces:
C1 0.0234 -0.0594 -0.0362
C2 0.0005 -0.0040 -0.0032
C3 0.0004 -0.0003 0.0006
N4 0.0007 -0.0002 -0.0006
C5 -0.0008 0.0006 0.0009
C6 0.0008 -0.0003 -0.0003
C7 0.0001 0.0003 -0.0002
O8 0.0000 0.0002 0.0001
H9 0.0021 -0.0030 -0.0012
H10 -0.0268 0.0663 0.0400
H11 -0.0003 0.0002 0.0000
H12 0.0001 0.0003 0.0003
H13 0.0001 -0.0002 0.0000
H14 0.0000 -0.0002 0.0002
H15 0.0000 -0.0001 -0.0002
H16 -0.0001 0.0000 -0.0001
H17 -0.0001 -0.0002 -0.0001
H18 0.0000 0.0000 0.0002
H19 -0.0001 -0.0002 -0.0001

**C#CCCO/C=C\Br**

Positions:
C1 3.074 -6.152 1.957
C2 1.429 -4.665 1.438
C3 -0.496 -2.797 0.794
C4 0.709 -0.287 0.114
O5 -1.294 1.393 -0.510
C6 -0.564 3.799 -0.933
C7 -2.111 5.565 -1.832
Br8 -5.484 4.888 -2.666
H9 4.646 -7.612 2.465
H10 -1.778 -2.520 2.382
H11 -1.622 -3.457 -0.799
H12 1.979 -0.503 -1.498
H13 1.785 0.455 1.714
H14 1.376 4.278 -0.475
H15 -1.500 7.482 -2.108

Forces:
C1 0.0440 -0.0407 0.0142
C2 0.0000 0.0000 0.0000
C3 -0.0005 0.0004 0.0000
C4 0.0003 0.0005 0.0004
O5 -0.0002 0.0002 0.0000
C6 0.0007 -0.0006 0.0002
C7 -0.0005 0.0000 -0.0001
Br8 0.0000 0.0000 0.0000
H9 -0.0437 0.0404 -0.0141
H10 0.0002 -0.0002 -0.0003
H11 0.0001 0.0000 0.0000
H12 -0.0001 -0.0001 0.0002
H13 -0.0003 -0.0003 -0.0004
H14 -0.0003 -0.0001 -0.0001
H15 0.0002 0.0004 -0.0001

**C[Si](C)(C)[C@H]1CCN=N1**

Positions:
C1 -1.877 -0.630 -2.982
Si2 1.049 0.478 -1.351
C3 1.297 3.995 -1.521
C4 3.907 -1.039 -2.733
C5 0.810 -0.435 2.113
C6 -1.589 0.451 3.479
C7 -3.181 -1.956 3.442
N8 -1.369 -4.041 2.936
N9 0.726 -3.230 2.264
H10 -1.780 -0.222 -5.000
H11 -3.559 0.305 -2.241
H12 -2.119 -2.665 -2.762
H13 1.477 4.618 -3.478
H14 -0.366 4.916 -0.722
H15 2.951 4.672 -0.494
H16 3.795 -3.493 -2.480
H17 4.081 -0.598 -4.740
H18 5.620 -0.384 -1.790
H19 2.552 0.164 3.044
H20 -1.172 1.028 5.410
H21 -2.537 2.017 2.540
H22 -4.564 -1.992 1.914
H23 -4.167 -2.362 5.198

Forces:
C1 -0.0001 0.0008 0.0002
Si2 -0.0012 -0.0036 0.0010
C3 0.0005 0.0002 -0.0001
C4 -0.0036 -0.0662 0.0072
C5 0.0003 0.0002 0.0003
C6 -0.0001 -0.0002 0.0001
C7 -0.0001 0.0006 0.0003
N8 0.0005 -0.0001 -0.0002
N9 -0.0005 -0.0003 0.0003
H10 0.0000 0.0000 -0.0003
H11 0.0002 -0.0002 -0.0001
H12 0.0001 -0.0002 0.0001
H13 0.0000 0.0000 0.0000
H14 0.0003 -0.0004 -0.0001
H15 -0.0001 0.0001 -0.0001
H16 0.0036 0.0768 -0.0079
H17 0.0001 -0.0036 -0.0003
H18 0.0003 -0.0038 0.0003
H19 -0.0002 -0.0001 -0.0001
H20 0.0000 0.0001 -0.0002
H21 0.0000 0.0001 -0.0001
H22 -0.0001 -0.0001 -0.0002
H23 0.0001 -0.0001 0.0000

**C[Si](C)(C)C/C(O)=C/c1ccc(F)cc1**

Positions:
C1 1.336 4.421 -2.094
Si2 2.463 4.261 1.243
C3 2.248 7.444 2.759
C4 5.792 3.114 1.362
C5 0.304 2.067 3.068
C6 -0.195 -0.366 1.760
O7 1.936 -1.817 1.627
C8 -2.413 -1.027 0.717
C9 -2.887 -3.382 -0.682
C10 -2.061 -5.735 0.205
C11 -2.505 -7.945 -1.149
C12 -3.823 -7.787 -3.396
F13 -4.270 -9.910 -4.716
C14 -4.719 -5.510 -4.321
C15 -4.238 -3.322 -2.957
H16 1.461 2.574 -3.002
H17 2.470 5.748 -3.193
H18 -0.395 4.960 -2.182
H19 2.816 7.364 4.740
H20 0.324 8.182 2.685
H21 3.480 8.797 1.807
H22 6.454 2.973 3.308
H23 5.955 1.248 0.505
H24 7.050 4.403 0.359
H25 1.164 1.689 4.910
H26 -1.483 3.037 3.405
H27 1.586 -3.278 0.597
H28 -3.936 0.330 0.834
H29 -1.125 -5.856 2.021
H30 -1.879 -9.762 -0.465
H31 -5.756 -5.470 -6.078
H32 -4.913 -1.528 -3.666

Forces:
C1 0.1119 -0.0350 0.0044
Si2 0.0019 -0.0004 -0.0004
C3 -0.0002 0.0001 0.0000
C4 -0.0002 -0.0006 -0.0001
C5 0.0003 0.0004 0.0001
C6 0.0002 -0.0005 -0.0003
O7 -0.0001 -0.0003 -0.0001
C8 -0.0002 0.0000 -0.0001
C9 0.0002 -0.0005 0.0001
C10 0.0001 0.0009 0.0004
C11 -0.0001 0.0000 -0.0005
C12 0.0000 -0.0001 0.0000
F13 0.0000 0.0003 0.0002
C14 -0.0001 -0.0001 -0.0006
C15 0.0001 0.0001 0.0004
H16 0.0022 -0.0002 0.0005
H17 0.0017 -0.0011 0.0006
H18 -0.1174 0.0368 -0.0054
H19 0.0000 0.0001 -0.0002
H20 0.0001 0.0001 0.0000
H21 -0.0002 -0.0002 0.0002
H22 0.0003 -0.0001 0.0004
H23 -0.0001 0.0004 0.0002
H24 0.0001 0.0003 -0.0002
H25 0.0000 0.0000 0.0001
H26 -0.0002 0.0000 0.0001
H27 0.0000 0.0003 0.0001
H28 -0.0001 0.0001 0.0000
H29 -0.0002 -0.0001 -0.0002
H30 0.0001 -0.0003 0.0001
H31 0.0001 -0.0001 0.0003
H32 0.0000 0.0000 0.0000